## Deprotonation enthalpies, calculated (isolated molecules, 298.15 K, machine-learned potential, ±0.02 eV)

### O=Cc1ncccc1O

ion formed: atom; deprotonation enthalpy (eV)
- O=Cc1ncccc1[O-]: O; 14.823

### O=Cc1ncccc1S

- O=Cc1ncccc1[S-]: S; 14.383